Bond strengths (calculated, isolated molecules, 298.15 K, some bonds left out, from a machine-learned potential, ±2 kJ/mol)

**NC(=O)c1ccnc(N)n1**

| bond | radicals formed | bond dissociation enthalpy (kJ/mol) |
| --- | --- | --- |
| C-H | NC(=O)c1[c]cnc(N)n1 + [H] | 493.9 |
| N-H | [NH]C(=O)c1ccnc(N)n1 + [H] | 487.1 |
| C-N | NC(=O)c1ccn[c]n1 + [NH2] | 466.4 |
| C-H | NC(=O)c1c[c]nc(N)n1 + [H] | 448.3 |
| C-N | [NH2] + Nc1nccc([C]=O)n1 | 439.6 |
| N-H | [NH]c1nccc(C(N)=O)n1 + [H] | 432.5 |
| C-C | N[C]=O + Nc1n[c]ccn1 | 409.6 |

**NC(=O)c1ccnc(O)n1**

| bond | radicals formed | bond dissociation enthalpy (kJ/mol) |
| --- | --- | --- |
| C-O | NC(=O)c1ccn[c]n1 + [OH] | 496.0 |
| C-H | NC(=O)c1[c]cnc(O)n1 + [H] | 495.0 |
| C-H | NC(=O)c1c[c]nc(O)n1 + [H] | 452.8 |
| C-N | [NH2] + O=[C]c1ccnc(O)n1 | 445.5 |
| O-H | NC(=O)c1ccnc([O])n1 + [H] | 433.7 |
| C-C | N[C]=O + Oc1n[c]ccn1 | 413.8 |

**NC(=O)c1ccnc(S)n1**

| bond | radicals formed | bond dissociation enthalpy (kJ/mol) |
| --- | --- | --- |
| C-H | NC(=O)c1[c]cnc(S)n1 + [H] | 492.2 |
| C-H | NC(=O)c1c[c]nc(S)n1 + [H] | 450.7 |
| C-N | [NH2] + O=[C]c1ccnc(S)n1 | 444.7 |
| C-C | N[C]=O + Sc1n[c]ccn1 | 412.7 |
| S-H | NC(=O)c1ccnc([S])n1 + [H] | 376.0 |
| C-S | NC(=O)c1ccn[c]n1 + [SH] | 366.1 |

**NC(=O)c1nccc(Cl)n1**

| bond | radicals formed | bond dissociation enthalpy (kJ/mol) |
| --- | --- | --- |
| C-H | NC(=O)c1nc[c]c(Cl)n1 + [H] | 486.2 |
| N-H | [NH]C(=O)c1nccc(Cl)n1 + [H] | 485.0 |
| C-H | NC(=O)c1n[c]cc(Cl)n1 + [H] | 450.0 |
| C-N | [NH2] + O=[C]c1nccc(Cl)n1 | 428.0 |
| C-C | N[C]=O + Clc1ccn[c]n1 | 403.6 |
| C-Cl | NC(=O)c1n[c]ccn1 + [Cl] | 383.9 |

**NC(=O)c1nccc(N)n1**

| bond | radicals formed | bond dissociation enthalpy (kJ/mol) |
| --- | --- | --- |
| N-H | [NH]C(=O)c1nccc(N)n1 + [H] | 481.8 |
| C-H | NC(=O)c1nc[c]c(N)n1 + [H] | 478.8 |
| C-N | NC(=O)c1n[c]ccn1 + [NH2] | 454.0 |
| C-H | NC(=O)c1n[c]cc(N)n1 + [H] | 451.5 |
| C-N | [NH2] + Nc1ccnc([C]=O)n1 | 427.9 |
| N-H | [NH]c1ccnc(C(N)=O)n1 + [H] | 425.7 |
| C-C | N[C]=O + Nc1ccn[c]n1 | 404.6 |

**NCc1ccnc(-c2ccccc2)n1**

| bond | radicals formed | bond dissociation enthalpy (kJ/mol) |
| --- | --- | --- |
| C-C | NCc1ccn[c]n1 + [c]1ccccc1 | 490.4 |
| C-H | NCc1[c]cnc(-c2ccccc2)n1 + [H] | 479.8 |
| C-H | NCc1ccnc(-c2[c]cccc2)n1 + [H] | 475.4 |
| C-H | NCc1ccnc(-c2cc[c]cc2)n1 + [H] | 471.4 |
| C-H | NCc1ccnc(-c2c[c]ccc2)n1 + [H] | 471.0 |
| C-H | NCc1c[c]nc(-c2ccccc2)n1 + [H] | 444.2 |
| N-H | [NH]Cc1ccnc(-c2ccccc2)n1 + [H] | 416.8 |
| C-C | [CH2]N + [c]1ccnc(-c2ccccc2)n1 | 384.1 |
| C-N | [NH2] + [CH2]c1ccnc(-c2ccccc2)n1 | 318.1 |
| C-H | N[CH]c1ccnc(-c2ccccc2)n1 + [H] | 316.9 |

**NCc1ccnc(Br)n1**

| bond | radicals formed | bond dissociation enthalpy (kJ/mol) |
| --- | --- | --- |
| C-H | NCc1[c]cnc(Br)n1 + [H] | 482.1 |
| C-H | NCc1c[c]nc(Br)n1 + [H] | 449.9 |
| N-H | [NH]Cc1ccnc(Br)n1 + [H] | 417.6 |
| C-C | [CH2]N + Brc1n[c]ccn1 | 392.4 |
| C-H | N[CH]c1ccnc(Br)n1 + [H] | 330.3 |
| C-Br | NCc1ccn[c]n1 + [Br] | 325.6 |
| C-N | [NH2] + [CH2]c1ccnc(Br)n1 | 318.5 |

**NCc1ccnc(C(=O)O)n1**

| bond | radicals formed | bond dissociation enthalpy (kJ/mol) |
| --- | --- | --- |
| C-H | NCc1[c]cnc(C(=O)O)n1 + [H] | 481.8 |
| C-O | NCc1ccnc([C]=O)n1 + [OH] | 463.1 |
| O-H | NCc1ccnc(C([O])=O)n1 + [H] | 461.8 |
| C-H | NCc1c[c]nc(C(=O)O)n1 + [H] | 453.1 |
| N-H | [NH]Cc1ccnc(C(=O)O)n1 + [H] | 417.4 |
| C-C | NCc1ccn[c]n1 + O=[C]O | 415.3 |
| C-C | [CH2]N + O=C(O)c1n[c]ccn1 | 394.2 |
| C-N | [NH2] + [CH2]c1ccnc(C(=O)O)n1 | 320.2 |
| C-H | N[CH]c1ccnc(C(=O)O)n1 + [H] | 306.1 |